# Computed tautomers (isolated molecules, 298.15 K, ±2 kJ/mol)

{"tautomer_a": "NC1CC1C=C[N+](=O)[O-]", "tautomer_b": "NC1CC1C=C=[N+]([O-])O", "delta_h_a_to_b_kj_per_mol": 165, "delta_g_a_to_b_kj_per_mol": 162}
{"tautomer_a": "CCc1ccc2ccc(S)cc2n1", "tautomer_b": "CCc1ccc2ccc(=S)cc-2[nH]1", "delta_h_a_to_b_kj_per_mol": 64, "delta_g_a_to_b_kj_per_mol": 66}
{"tautomer_a": "CCc1ccc2ccc(S)cc2n1", "tautomer_b": "CCC1=NC2=CC(=S)C=CC2=CC1", "delta_h_a_to_b_kj_per_mol": 121, "delta_g_a_to_b_kj_per_mol": 121}
{"tautomer_a": "CCc1ccc2ccc(S)cc2n1", "tautomer_b": "CC=c1ccc2c(n1)CC(=S)CC=2", "delta_h_a_to_b_kj_per_mol": 163, "delta_g_a_to_b_kj_per_mol": 163}